Electron affinities of radicals, computed (isolated molecules, 298.15 K, machine-learned potential, ±1.9 kJ/mol):

radical,anion,electron affinity (kJ/mol)
[NH]C(=O)CCOC=O,[NH-]C(=O)CCOC=O,297.9